**Heats of reaction (computed, gas phase, 298.15 K, from a machine-learned potential, ±3 kJ/mol)**

reaction	type	reaction enthalpy (kJ/mol)	ΔG (kJ/mol)
NCCc1cccc(C(F)(F)F)c1 + ClCl (chlorine) = NCCc1ccc(Cl)c(C(F)(F)F)c1 + Cl (hydrogen chloride)	chlorination of the aromatic ring	-109	-106
NCCc1cccc(C(F)(F)F)c1 + O[N+](=O)[O-] (nitric acid) = NCCc1cc([N+](=O)[O-])cc(C(F)(F)F)c1 + O (water)	nitration of the aromatic ring with nitric acid	-121	-115
NCCc1cccc(C(F)(F)F)c1 + C (methane) = CCc1cccc(C(F)(F)F)c1 + CN (methylamine)	exchange of groups with methane	23	13
NCCc1cccc(C(F)(F)F)c1 + C (methane) = CCN (ethylamine) + Cc1cccc(C(F)(F)F)c1	exchange of groups with methane	15	2
NCCc1cccc(C(F)(F)F)c1 + ClCl (chlorine) = NC(Cl)Cc1cccc(C(F)(F)F)c1 + Cl (hydrogen chloride)	chlorination of a saturated carbon	-150	-145
NCCc1cccc(C(F)(F)F)c1 + ClCl (chlorine) = NCC(Cl)c1cccc(C(F)(F)F)c1 + Cl (hydrogen chloride)	chlorination of a saturated carbon	-124	-121
NCCc1cccc(C(F)(F)F)c1 + O[N+](=O)[O-] (nitric acid) = NCCc1cc(C(F)(F)F)ccc1[N+](=O)[O-] + O (water)	nitration of the aromatic ring with nitric acid	-113	-104
NCCc1cccc(C(F)(F)F)c1 + ClCl (chlorine) = NCCc1cccc(C(F)(F)F)c1Cl + Cl (hydrogen chloride)	chlorination of the aromatic ring	-110	-106